Conformers (computed, isolated molecules, atoms numbered as in the SMILES, hydrogens last, from a machine-learned potential, ±0.1 kcal/mol):

NC[C@H]1CCCCC[C@@H]1C#Cc1cc(CCO)cc2ccccc12

conformer	shape	relative energy (kcal/mol)
1	H25-N1-C2-C3 -59°; N1-C2-C3-C4 -74°; C13-C14-C15-C16 -79°; C14-C15-C16-O17 -62°; C15-C16-O17-H46 57°	0.00
2	H25-N1-C2-C3 -59°; N1-C2-C3-C4 -73°; C13-C14-C15-C16 -88°; C14-C15-C16-O17 62°; C15-C16-O17-H46 -63°	0.44
3	H25-N1-C2-C3 -82°; N1-C2-C3-C4 -69°; C13-C14-C15-C16 90°; C14-C15-C16-O17 -61°; C15-C16-O17-H46 61°	0.55
4	H25-N1-C2-C3 -66°; N1-C2-C3-C4 -64°; C13-C14-C15-C16 -88°; C14-C15-C16-O17 63°; C15-C16-O17-H46 -63°	1.12
5	H25-N1-C2-C3 -56°; N1-C2-C3-C4 177°; C13-C14-C15-C16 -90°; C14-C15-C16-O17 62°; C15-C16-O17-H46 -62°	2.30

NC[C@H]1CCCCC[C@H]1OC(F)(F)F

conformer	shape	relative energy (kcal/mol)
1	H15-N1-C2-C3 -53°; N1-C2-C3-C4 175°; C8-C9-O10-C11 -91°; C9-O10-C11-F12 56°	0.00
2	H15-N1-C2-C3 -81°; N1-C2-C3-C4 -72°; C8-C9-O10-C11 -135°; C9-O10-C11-F12 -177°	0.23
3	H15-N1-C2-C3 -70°; N1-C2-C3-C4 71°; C8-C9-O10-C11 -101°; C9-O10-C11-F12 176°	0.46
4	H15-N1-C2-C3 71°; N1-C2-C3-C4 150°; C8-C9-O10-C11 -100°; C9-O10-C11-F12 57°; hydrogen bond N1-H···O10 2.25 Å	0.89
5	H15-N1-C2-C3 56°; N1-C2-C3-C4 -72°; C8-C9-O10-C11 -135°; C9-O10-C11-F12 63°	1.64

NC[C@H]1CCCCC[C@@H]1OC(F)(F)F

conformer	shape	relative energy (kcal/mol)
1	H15-N1-C2-C3 -92°; N1-C2-C3-C4 -64°; C8-C9-O10-C11 102°; C9-O10-C11-F12 -57°	0.00
2	H15-N1-C2-C3 -65°; N1-C2-C3-C4 175°; C8-C9-O10-C11 116°; C9-O10-C11-F12 60°	0.83
3	H15-N1-C2-C3 60°; N1-C2-C3-C4 66°; C8-C9-O10-C11 100°; C9-O10-C11-F12 63°	1.25
4	H15-N1-C2-C3 -65°; N1-C2-C3-C4 174°; C8-C9-O10-C11 66°; C9-O10-C11-F12 40°	2.06
5	H15-N1-C2-C3 57°; N1-C2-C3-C4 160°; C8-C9-O10-C11 105°; C9-O10-C11-F12 -179°; hydrogen bond N1-H···O10 2.24 Å	2.33

NC[C@H]1CCCCC[C@@H]2CCC[C@]21Cl

conformer	shape	relative energy (kcal/mol)
1	H15-N1-C2-C3 -58°; N1-C2-C3-C4 171°	0.00
2	H15-N1-C2-C3 168°; N1-C2-C3-C4 71°	0.35
3	H15-N1-C2-C3 63°; N1-C2-C3-C4 58°	0.78
4	H15-N1-C2-C3 -58°; N1-C2-C3-C4 174°	1.27
5	H15-N1-C2-C3 59°; N1-C2-C3-C4 62°	1.59

NCC1CCCCCCC1

conformer	shape	relative energy (kcal/mol)
1	H11-N1-C2-C3 69°; N1-C2-C3-C4 -172°	0.00
2	H11-N1-C2-C3 70°; N1-C2-C3-C4 64°	0.75
3	H11-N1-C2-C3 -175°; N1-C2-C3-C4 -170°	0.89
4	H11-N1-C2-C3 -60°; N1-C2-C3-C4 63°	0.89
5	H11-N1-C2-C3 69°; N1-C2-C3-C4 -61°	0.90

NC[C@H]1CCCCCC[C@H]1CNc1ncncc1C(F)F

conformer	shape	relative energy (kcal/mol)
1	H22-N1-C2-C3 65°; N1-C2-C3-C4 -71°; C9-C10-C11-N12 54°; C10-C11-N12-C13 -170°; C11-N12-C13-N14 3°; hydrogen bond N12-H···N1 2.01 Å	0.00
2	H22-N1-C2-C3 -166°; N1-C2-C3-C4 180°; C9-C10-C11-N12 -154°; C10-C11-N12-C13 169°; C11-N12-C13-N14 0°; hydrogen bond N12-H···N1 2.01 Å	0.71
3	H22-N1-C2-C3 71°; N1-C2-C3-C4 -72°; C9-C10-C11-N12 -173°; C10-C11-N12-C13 -169°; C11-N12-C13-N14 1°	2.11
4	H22-N1-C2-C3 -174°; N1-C2-C3-C4 68°; C9-C10-C11-N12 -61°; C10-C11-N12-C13 -85°; C11-N12-C13-N14 2°	3.34
5	H22-N1-C2-C3 171°; N1-C2-C3-C4 57°; C9-C10-C11-N12 -68°; C10-C11-N12-C13 -74°; C11-N12-C13-N14 -7°	3.53